## Calculated enthalpies of isomers (isolated molecules, 298.15 K, from a machine-learned potential, ±1.2 kJ/mol)

### C18H30N2O2S

| isomer | relative enthalpy (kJ/mol) |
| --- | --- |
| O=C(N[C@H]1CCSC1)[C@@H]1O[C@H]2CCCC[C@]23CCNCCC[C@@H]13 | 0.0 |
| O=C(N[C@H]1CCSC1)[C@H]1O[C@H]2CCCC[C@]23CCNCCC[C@@H]13 | 15.3 |
| O=C(N[C@H]1CCSC1)[C@H]1O[C@H]2CCCC[C@]23CCNCCC[C@H]13 | 21.2 |
| O=C(N[C@H]1CCSC1)[C@H]1O[C@H]2CCCC[C@@]23CCNCCC[C@H]13 | 45.9 |

### C13H17NOS

| isomer | relative enthalpy (kJ/mol) |
| --- | --- |
| C=C[C@H](CN)S/C=C/c1ccc(OC)cc1 | 0.0 |
| C=C[C@H](CN)S/C=C\c1ccc(OC)cc1 | 0.2 |